Electron affinities of radicals (calculated, gas phase, 298.15 K, ±2 kJ/mol):

radical	anion	electron affinity (kJ/mol)
[CH2]C(=O)OC1CCCC(OS(C)(=O)=O)C1	[CH2-]C(=O)OC1CCCC(OS(C)(=O)=O)C1	212
[CH2]S(=O)(=O)OC1CCCC(OC(C)=O)C1	[CH2-]S(=O)(=O)OC1CCCC(OC(C)=O)C1	246
[CH2]C(=O)OC1CCCC(P(C)(C)=O)C1	[CH2-]C(=O)OC1CCCC(P(C)(C)=O)C1	196
[CH2]C(=O)OC1CCCC(S(C)(=O)=O)C1	[CH2-]C(=O)OC1CCCC(S(C)(=O)=O)C1	207
CC(=O)OC1CCC[C](S(C)(=O)=O)C1	CC(=O)OC1CCC[C-](S(C)(=O)=O)C1	200
[CH2]S(=O)(=O)C1CCCC(OC(C)=O)C1	[CH2-]S(=O)(=O)C1CCCC(OC(C)=O)C1	231
[CH2]C(=O)OC1CCCC(S)C1	[CH2-]C(=O)OC1CCCC(S)C1	189
CC(=O)OC1CCCC([S])C1	CC(=O)OC1CCCC([S-])C1	221
[CH2]C(=O)OC1CCCC([N+](=O)[O-])C1	[CH2-]C(=O)OC1CCCC([N+](=O)[O-])C1	202
[CH2]C(=O)OC1CCCC(c2ccccc2)C1	[CH2-]C(=O)OC1CCCC(c2ccccc2)C1	184
CC(C)(C)C1CCC[C](C(N)=O)C1	CC(C)(C)C1CCC[C-](C(N)=O)C1	133
CC(C)(C)C1CCCC(C([NH])=O)C1	CC(C)(C)C1CCCC(C([NH-])=O)C1	281
CC(C)(C)C1CCC[C](C=O)C1	CC(C)(C)C1CCC[C-](C=O)C1	158
CC(C)(C)C1CCCC(C[NH])C1	CC(C)(C)C1CCCC(C[NH-])C1	78
CC(C)(C)C1CCCC(C[O])C1	CC(C)(C)C1CCCC(C[O-])C1	186